Isomers of C13H18N4O3, computed (gas phase, 298.15 K, from a machine-learned potential, ±0.3 kcal/mol)

isomer: relative enthalpy (kcal/mol)
- O=C(c1cnccn1)N(/C=N/O)[C@@H]1CCC[C@@H](O)CC1: 0.0
- O=C(c1cnccn1)N(/C=N\O)[C@@H]1CCC[C@@H](O)CC1: 0.3
- O=C(c1cnccn1)N(/C=N/O)[C@@H]1CCC[C@H](O)CC1: 0.6
- O=C(c1cnccn1)N(/C=N\O)[C@@H]1CCC[C@H](O)CC1: 0.6